## Deprotonation enthalpies, computed (isolated molecules, 298.15 K, ±0.5 kcal/mol)

### CCC=NCC#N

| ion formed | atom | deprotonation enthalpy (kcal/mol) |
| --- | --- | --- |
| CCC=N[CH-]C#N | C | 356.9 |

### CCC=NCCN

| ion formed | atom | deprotonation enthalpy (kcal/mol) |
| --- | --- | --- |
| CCC=NCC[NH-] | N | 392.9 |

### CCC=NCCO

| ion formed | atom | deprotonation enthalpy (kcal/mol) |
| --- | --- | --- |
| CCC=NCC[O-] | O | 373.8 |

### CCC=NC[N+](=O)[O-]

| ion formed | atom | deprotonation enthalpy (kcal/mol) |
| --- | --- | --- |
| CCC=N[CH-][N+](=O)[O-] | C | 346.9 |

### CCCC=NCC#N

| ion formed | atom | deprotonation enthalpy (kcal/mol) |
| --- | --- | --- |
| CCCC=N[CH-]C#N | C | 356.5 |

### CCCC=NCC(=O)OC

| ion formed | atom | deprotonation enthalpy (kcal/mol) |
| --- | --- | --- |
| CCCC=N[CH-]C(=O)OC | C | 359.5 |

### CCCC=NCC(C)=O

| ion formed | atom | deprotonation enthalpy (kcal/mol) |
| --- | --- | --- |
| CCCC=N[CH-]C(C)=O | C | 353.8 |
| [CH2-]C(=O)CN=CCCC | C | 363.9 |